Bonds broken and formed, calculated (gas phase, 298.15 K, bond dissociation enthalpies in kJ/mol, machine-learned potential, ±2 kJ/mol)

C#CCCC(O)C(O)OC(C)=O + hydrogen bromide, Br -> CC(=O)OBr + C#CCCC(O)CO
Broken: O-C in C#CCCC(O)C(O)OC(C)=O 387.0, Br-H in hydrogen bromide, Br 364.7
Formed: O-Br in CC(=O)OBr 177.8, C-H in C#CCCC(O)CO 396.7
ΔH = 751.7 - 574.5 = 177.2 kJ/mol